## Bond strengths, computed (isolated molecules, 298.15 K, some bonds left out, ±2 kJ/mol)

### CSc1ccc(Cc2conn2)[nH]1

| bond | radicals formed | bond dissociation enthalpy (kJ/mol) |
| --- | --- | --- |
| C-S | [CH3] (methyl radical) + [S]c1ccc(Cc2conn2)[nH]1 | 243 |
| C-S | C[S] + [c]1ccc(Cc2conn2)[nH]1 | 395 |
| C-C | CSc1cc[c][nH]1 + [CH2]c1conn1 | 423 |
| C-C | [CH2]c1ccc(SC)[nH]1 + [c]1conn1 | 416 |
| C-H | [CH2]Sc1ccc(Cc2conn2)[nH]1 + [H] (hydrogen atom) | 398 |
| C-H | CSc1[c]cc(Cc2conn2)[nH]1 + [H] (hydrogen atom) | 501 |
| C-H | CSc1c[c]c(Cc2conn2)[nH]1 + [H] (hydrogen atom) | 498 |
| C-H | CSc1ccc([CH]c2conn2)[nH]1 + [H] (hydrogen atom) | 322 |
| N-H | CSC1=CC=C(Cc2conn2)[N]1 + [H] (hydrogen atom) | 355 |

### CSc1cnccc1CN

| bond | radicals formed | bond dissociation enthalpy (kJ/mol) |
| --- | --- | --- |
| C-S | [CH3] (methyl radical) + NCc1ccncc1[S] | 276 |
| C-S | C[S] + NCc1[c]cncc1 | 359 |
| C-C | CSc1[c]ccnc1 + [CH2]N | 395 |
| C-N | [CH2]c1ccncc1SC + [NH2] (amino radical) | 308 |
| C-H | [CH2]Sc1cnccc1CN + [H] (hydrogen atom) | 392 |
| C-H | CSc1[c]nccc1CN + [H] (hydrogen atom) | 438 |
| C-H | CSc1cn[c]cc1CN + [H] (hydrogen atom) | 450 |
| C-H | CSc1cnc[c]c1CN + [H] (hydrogen atom) | 471 |
| C-H | CSc1cnccc1[CH]N + [H] (hydrogen atom) | 327 |
| N-H | CSc1cnccc1C[NH] + [H] (hydrogen atom) | 418 |

### N=CC[N+](=O)[O-]

| bond | radicals formed | bond dissociation enthalpy (kJ/mol) |
| --- | --- | --- |
| C-C | [CH]=N + [CH2][N+](=O)[O-] | 363 |
| N-H | [N]=CC[N+](=O)[O-] + [H] (hydrogen atom) | 384 |
| C-H | N=[C]C[N+](=O)[O-] + [H] (hydrogen atom) | 409 |
| C-H | N=C[CH][N+](=O)[O-] + [H] (hydrogen atom) | 374 |
| C-N | [CH2]C=N + O=[N+][O-] | 201 |

### CC(C)c1ccc(S)[nH]1

| bond | radicals formed | bond dissociation enthalpy (kJ/mol) |
| --- | --- | --- |
| C-C | [CH3] (methyl radical) + C[CH]c1ccc(S)[nH]1 | 311 |
| C-C | C[CH]C (isopropyl radical) + Sc1cc[c][nH]1 | 453 |
| C-S | CC(C)c1cc[c][nH]1 + [SH] (sulfanyl radical) | 400 |
| C-H | [CH2]C(C)c1ccc(S)[nH]1 + [H] (hydrogen atom) | 424 |
| C-H | C[C](C)c1ccc(S)[nH]1 + [H] (hydrogen atom) | 351 |
| C-H | CC(C)c1[c]cc(S)[nH]1 + [H] (hydrogen atom) | 498 |
| C-H | CC(C)c1c[c]c(S)[nH]1 + [H] (hydrogen atom) | 501 |
| S-H | CC(C)c1ccc([S])[nH]1 + [H] (hydrogen atom) | 292 |
| N-H | CC(C)C1=CC=C(S)[N]1 + [H] (hydrogen atom) | 355 |

### COc1ccc(OC)cc1

| bond | radicals formed | bond dissociation enthalpy (kJ/mol) |
| --- | --- | --- |
| C-O | [CH3] (methyl radical) + COc1ccc([O])cc1 | 253 |
| C-O | C[O] (methoxy radical) + COc1cc[c]cc1 | 424 |
| C-H | [CH2]Oc1ccc(OC)cc1 + [H] (hydrogen atom) | 407 |
| C-H | COc1[c]cc(OC)cc1 + [H] (hydrogen atom) | 471 |

### O=C(Cc1ccc(C(F)(F)F)cc1)NO

| bond | radicals formed | bond dissociation enthalpy (kJ/mol) |
| --- | --- | --- |
| C-C | [CH2]C(=O)NO + FC(F)(F)c1cc[c]cc1 | 414 |
| C-C | O=C(Cc1cc[c]cc1)NO + F[C](F)F | 461 |
| C-F | O=C(Cc1ccc([C](F)F)cc1)NO + [F] (fluorine atom) | 497 |
| C-N | O=[C]Cc1ccc(C(F)(F)F)cc1 + [NH]O | 330 |
| N-O | [NH]C(=O)Cc1ccc(C(F)(F)F)cc1 + [OH] (hydroxyl radical) | 296 |
| C-H | O=C([CH]c1ccc(C(F)(F)F)cc1)NO + [H] (hydrogen atom) | 368 |
| C-H | O=C(Cc1[c]cc(C(F)(F)F)cc1)NO + [H] (hydrogen atom) | 475 |
| C-H | O=C(Cc1c[c]c(C(F)(F)F)cc1)NO + [H] (hydrogen atom) | 479 |
| N-H | O=C(Cc1ccc(C(F)(F)F)cc1)[N]O + [H] (hydrogen atom) | 359 |
| O-H | [O]NC(=O)Cc1ccc(C(F)(F)F)cc1 + [H] (hydrogen atom) | 328 |

### FCCC#CC1CO1

| bond | radicals formed | bond dissociation enthalpy (kJ/mol) |
| --- | --- | --- |
| C-F | [F] (fluorine atom) + [CH2]CC#CC1CO1 | 475 |
| C-C | [CH2]F + [CH2]C#CC1CO1 | 335 |
| C-C | [CH2]CF + [C]#CC1CO1 | 527 |
| C-C | [C]#CCCF + [CH]1CO1 | 537 |
| C-H | F[CH]CC#CC1CO1 + [H] (hydrogen atom) | 421 |
| C-H | FC[CH]C#CC1CO1 + [H] (hydrogen atom) | 375 |
| C-H | FCCC#C[C]1CO1 + [H] (hydrogen atom) | 407 |
| C-H | FCCC#CC1[CH]O1 + [H] (hydrogen atom) | 434 |